Conformers (calculated, isolated molecules, atoms numbered as in the SMILES, hydrogens last, ±0.4 kJ/mol):

**OB(O)/C=C(\O)Cc1ccco1**

conformer	shape	energy above the lowest (kJ/mol)
1	H13-O1-B2-O3 -179°; O1-B2-O3-H14 1°; O1-B2-C4-C5 -178°; C4-C5-O6-H16 1°; C4-C5-C7-C8 -110°; hydrogen bond O6-H···O3 1.85 Å	0.00
2	H13-O1-B2-O3 0°; O1-B2-O3-H14 -180°; O1-B2-C4-C5 -1°; C4-C5-O6-H16 1°; C4-C5-C7-C8 -113°; hydrogen bond O6-H···O1 1.84 Å	0.01
3	H13-O1-B2-O3 -180°; O1-B2-O3-H14 0°; O1-B2-C4-C5 -180°; C4-C5-O6-H16 1°; C4-C5-C7-C8 -118°; hydrogen bond O6-H···O3 1.85 Å	0.08
4	H13-O1-B2-O3 180°; O1-B2-O3-H14 0°; O1-B2-C4-C5 0°; C4-C5-O6-H16 -162°; C4-C5-C7-C8 129°	9.21

**O=C(O)N(Br)c1ccc([N+](=O)[O-])cc1**

conformer	shape	energy above the lowest (kJ/mol)
1	O1-C2-O3-H15 -1°; O1-C2-N4-Br5 178°; C2-N4-C6-C7 138°; C8-C9-N10-O11 -179°	0.00
2	O1-C2-O3-H15 0°; O1-C2-N4-Br5 -3°; C2-N4-C6-C7 -55°; C8-C9-N10-O11 -178°	2.49
3	O1-C2-O3-H15 0°; O1-C2-N4-Br5 0°; C2-N4-C6-C7 -179°; C8-C9-N10-O11 -1°	16.54
4	O1-C2-O3-H15 180°; O1-C2-N4-Br5 -176°; C2-N4-C6-C7 -131°; C8-C9-N10-O11 0°	16.77
5	O1-C2-O3-H15 -173°; O1-C2-N4-Br5 -4°; C2-N4-C6-C7 -140°; C8-C9-N10-O11 1°	22.22